## Proton affinities, computed (isolated molecules, 298.15 K, ±0.02 eV)

### COC1CCN(C2CC2)C1

ion formed	atom	proton affinity (eV)
COC1CC[NH+](C2CC2)C1	N	10.142

### C=Cc1cnoc1CCO

ion formed	atom	proton affinity (eV)
C=Cc1c[nH+]oc1CCO	N	9.162
C=Cc1cnoc1CC[OH2+]	O	8.373

### CC(C)(C)C1CCN(Cl)C1

ion formed	atom	proton affinity (eV)
CC(C)(C)C1CC[NH+](Cl)C1	N	9.335

### O=[N+]([O-])NC1CCCC(Cl)C1

ion formed	atom	proton affinity (eV)
O=[N+]([O-])[NH2+]C1CCCC(Cl)C1	N	8.495

### CC(=O)C1=NNCC1

ion formed	atom	proton affinity (eV)
CC(=[OH+])C1=NNCC1	O	9.350
CC(=O)C1=[NH+]NCC1	N	9.033
CC(=O)C1=N[NH2+]CC1	N	9.011

### N#Cc1cccc2ccc(CN)cc12

ion formed	atom	proton affinity (eV)
N#Cc1cccc2ccc(C[NH3+])cc12	N	9.453
[NH+]#Cc1cccc2ccc(CN)cc12	N	8.708